Computed forces (±0.009 eV/Å), one bond to hydrogen stretched or pressed. Atoms in the order of the SMILES, hydrogens last

| molecule | bond | relaxed length (Å) | length (Å) | force on H, away from its neighbour (eV/Å) | energy above the relaxed shape (eV) |
| --- | --- | --- | --- | --- | --- |
| C=C(C)COC(=O)OCc1ccco1 | C3–H19 | 1.090 | 1.002 | 3.753 | 0.151 |
| C#CCC(OC)(OC)C1CCC1 | C1–H13 | 1.061 | 0.933 | 7.421 | 0.418 |